**Geometry, calculated (gas phase, Å, at the energy minimum)**

NCc1oc(C(F)(F)F)cc1Cc1ccccc1, C13H12F3NO

Rotational constants (GHz): 0.953, 0.208, 0.200

30
C13H12F3NO
H -2.8108 -0.4365 -1.3944
C 1.2859 1.2128 1.0607
H -1.0144 1.7110 -0.5433
C -0.6115 2.5488 2.5843
C 1.0206 -2.2043 -0.7069
H 0.4509 4.3407 2.0651
C 0.1001 -1.3924 0.0311
C 0.4021 3.2661 1.9628
H -1.4064 1.3764 -2.0864
C 0.1794 -1.0130 1.4819
H 2.1492 3.1429 0.7180
C -0.8398 -0.9772 -0.8650
H -0.6882 -1.3951 2.0222
F 0.1736 -3.6899 -3.7576
H 1.8953 -2.7112 -0.3382
C -0.6744 1.1643 2.4434
N -1.7461 1.3328 -1.1339
H -2.3680 -0.0718 0.2639
H 2.0186 0.6953 0.4541
C 1.3557 2.5922 1.2031
H 1.0553 -1.4941 1.9200
F 1.3942 -1.9721 -4.1597
C 1.0730 -2.8634 -3.2155
F 2.1672 -3.5738 -2.9368
O -0.5613 -1.4755 -2.1063
C 0.5660 -2.2129 -1.9822
C -2.0075 -0.0569 -0.7637
H -1.4692 0.6106 2.9269
C 0.2677 0.4830 1.6785
H -1.3571 3.0631 3.1740

COC(=O)[C@H]1C[N@]1C, C5H9NO2

Rotational constants (GHz): 5.192, 1.152, 1.056

17
C5H9NO2
C -0.9127 -3.0835 0.0951
H 1.3835 0.0235 -0.2960
H 0.8822 3.2929 1.0897
C 1.1258 2.2382 0.9799
H -1.4771 -3.1931 -0.8271
C -0.6461 -0.7885 -0.2035
H -0.2777 -3.9453 0.2630
C -0.0350 1.5457 -1.0582
H 0.7632 2.0620 -1.5782
H -1.0178 1.5828 -1.5040
N -0.0158 1.5547 0.3897
C 0.3426 0.3184 -0.3076
O -0.0260 -1.9629 0.0030
H 2.0342 2.1485 0.3714
H -1.6056 -2.9475 0.9210
O -1.8382 -0.6667 -0.3036
H 1.3206 1.8207 1.9654

COC(=O)CO[SiH2][Si](C)(C)C, C6H16O3Si2

Rotational constants (GHz): 1.331, 0.467, 0.400

27
C6H16O3Si2
H -1.5774 -1.1283 3.8732
H -1.9005 1.3861 -0.7580
H 2.5426 2.3749 -2.0872
H -0.9736 0.5176 -3.2106
Si -1.8426 -0.0552 -0.3972
H -2.7765 -0.1360 3.0458
O 1.0353 0.5753 -0.9421
Si -0.7463 -0.4439 1.6361
C 0.8279 0.4016 -2.1169
H 1.2150 -1.5995 0.6689
H 0.5951 0.9165 3.2025
H 0.9122 1.3890 1.5259
O -1.1756 -0.8681 -1.6874
H -3.2419 -0.5435 -0.3321
O 1.6478 0.7942 -3.0935
H -0.0354 -2.7646 1.1120
H -0.1093 -1.0053 -3.4090
H -0.5590 1.9321 2.3383
H 3.4226 0.8381 -2.0162
C -2.0413 -0.9298 2.9050
H -2.5788 -1.8281 2.5988
C 2.8219 1.4868 -2.6477
C -0.4128 -0.2581 -2.6765
H 3.3612 1.7535 -3.5485
C 0.4698 -1.8495 1.4231
H 0.9856 -2.0527 2.3638
C 0.1340 1.0968 2.2294

CN(C)c1cc(SCP(C)C)c[nH]1, C9H17N2PS

Rotational constants (GHz): 0.989, 0.317, 0.273

30
C9H17N2PS
H -0.3296 1.2818 3.4518
H 2.1545 -0.1870 -3.0367
C -2.8665 1.7383 2.2820
H 0.1718 3.7948 1.3920
H -0.9070 -0.5385 -0.7311
C -0.8287 3.5850 1.7689
H -0.8386 3.7255 2.8514
N 1.7874 -2.3451 -0.3500
C -0.0647 -1.1164 -0.3955
H 0.8423 1.1157 2.1333
S -0.5171 -0.8383 2.4192
H 3.0692 -1.6384 -2.5923
C 1.4609 -2.0989 0.9594
H -1.0768 -1.9539 -2.8791
H -0.3511 -0.3598 -3.1716
H -3.6509 2.3368 1.8203
H -2.7198 2.0751 3.3102
C 0.8680 -1.7517 -1.1790
H -1.5140 4.3006 1.3153
N 0.9842 -1.9002 -2.5671
H 2.5069 -2.9687 -0.6640
C -0.2009 -1.4431 -3.2707
C -0.1964 0.9493 2.4187
C 0.3158 -1.3414 0.9666
H 2.0485 -2.4793 1.7749
H 2.2775 -1.5561 -4.1658
C 2.1864 -1.2814 -3.1166
H -3.1895 0.6983 2.2895
H -0.0947 -1.6820 -4.3269
P -1.3271 1.8789 1.2930

CC(C)(C)/C=C\[C@H](C=O)[N+](=O)[O-], C8H13NO3

Rotational constants (GHz): 1.465, 0.551, 0.485

25
C8H13NO3
H -0.7758 1.8606 -1.9942
C -1.8792 1.0415 1.1782
H 2.3970 0.5507 0.7092
C 1.4658 -2.1389 1.1871
H -0.8893 -0.6571 -1.6634
N 2.8296 -1.5253 -0.7598
H -2.4152 1.9539 -1.3392
O 2.7924 -1.9128 -1.9143
C -1.0413 0.8415 -0.0911
H 2.4161 -2.2526 1.7307
C 0.4043 0.9939 0.3095
C 1.4583 0.1720 0.3242
H -2.4889 -0.4727 -0.9615
H 0.7510 -1.5858 -0.7617
C -1.3567 1.9710 -1.0786
H -1.6416 1.9906 1.6596
C 1.5198 -1.2750 -0.0704
O 0.4335 -2.6239 1.5663
O 3.8426 -1.3334 -0.1026
C -1.4241 -0.4903 -0.7275
H -2.9401 1.0447 0.9253
H -1.6976 0.2385 1.8924
H -1.1298 2.9457 -0.6454
H -1.2484 -1.3294 -0.0550
H 0.6177 1.9927 0.6820

C=CCC(C)(C)S, C6H12S

Rotational constants (GHz): 2.830, 1.587, 1.337

19
C6H12S
H 2.0004 0.7816 1.5502
H 1.0843 1.9564 -0.5078
C 0.0839 1.7597 -0.1142
H 1.6069 -0.5272 -0.4676
H 0.5211 -1.6409 0.3658
C 0.0766 0.4430 0.6533
H 0.6487 1.3397 2.5424
H -1.1233 -2.7497 -1.0014
C -0.2094 -0.9183 -1.4956
S -1.5934 0.1049 1.3219
C 0.5569 -0.7251 -0.2256
H -0.1991 2.5802 0.5426
H -2.1877 -0.1203 0.1437
H -1.5337 -2.0651 -2.6695
H -0.6166 1.7409 -0.9472
H -0.1074 -0.1531 -2.2569
H 1.0053 -0.3896 2.4282
C -0.9989 -1.9649 -1.7359
C 0.9853 0.5479 1.8738